## Heats of reaction (calculated, gas phase, 298.15 K, machine-learned potential, ±3 kJ/mol)

{"reaction": "C#CCC(=O)N(C)CCN + ClCl ⇌ C#CCC(=O)N(CCl)CCN + Cl", "reaction_enthalpy_kj_per_mol": -123}